Calculated proton affinities of CNc1cccc(C(=O)NC2(OC)COCOC2)c1NN (isolated molecules, 298.15 K, from a machine-learned potential, ±0.7 kcal/mol):

{"ion_formed": "C[NH2+]c1cccc(C(=O)NC2(OC)COCOC2)c1NN", "atom": "N", "proton_affinity_kcal_per_mol": 235.0}
{"ion_formed": "CNc1cccc(C(=[OH+])NC2(OC)COCOC2)c1NN", "atom": "O", "proton_affinity_kcal_per_mol": 232.2}
{"ion_formed": "CNc1cccc(C(=O)NC2(OC)COCOC2)c1N[NH3+]", "atom": "N", "proton_affinity_kcal_per_mol": 232.0}
{"ion_formed": "CNc1cccc(C(=O)NC2(OC)COCOC2)c1[NH2+]N", "atom": "N", "proton_affinity_kcal_per_mol": 230.8}